Computed reaction enthalpies from bond strengths (isolated molecules, 298.15 K, bond dissociation enthalpies in kJ/mol, ±3 kJ/mol)

C#Cc1ccc(S(C)(=O)=O)cc1C(C)=O + N (ammonia) -> CS(N)(=O)=O + C#Cc1ccccc1C(C)=O: ΔH -9 kJ/mol
  broken: S-C in C#Cc1ccc(S(C)(=O)=O)cc1C(C)=O 343, N-H in N (ammonia) 449
  formed: S-N in CS(N)(=O)=O 328, C-H in C#Cc1ccccc1C(C)=O 473

N#Cc1cc(Cc2ccccc2)[nH]n1 + CCl (chloromethane) -> C (methane) + N#Cc1cc(C(Cl)c2ccccc2)[nH]n1: ΔH -11 kJ/mol
  broken: H-C in N#Cc1cc(Cc2ccccc2)[nH]n1 348, C-Cl in CCl (chloromethane) 350
  formed: H-C in C (methane) 438, C-Cl in N#Cc1cc(C(Cl)c2ccccc2)[nH]n1 271

CC(=O)C=CC=NB(O)O + S (hydrogen sulfide) -> CC(=O)S + C=CC=NB(O)O: ΔH 5 kJ/mol
  broken: C-C in CC(=O)C=CC=NB(O)O 403, S-H in S (hydrogen sulfide) 380
  formed: C-S in CC(=O)S 310, C-H in C=CC=NB(O)O 468